Conformers (computed, gas phase, atoms numbered as in the SMILES, hydrogens last, from a machine-learned potential, ±0.4 kJ/mol):

CS(=O)(=O)[C@]12CCCC[C@H]1NCCC2

conformer: shape, ΔE (kJ/mol)
- 1: C1-S2-C5-C6 -67°; S2 on C5 axial; C14 on C5 equatorial; N11 on C10 axial; S2 on C5 equatorial; C6 on C5 axial; C9 on C10 equatorial, 0.00
- 2: C1-S2-C5-C6 175°; S2 on C5 axial; C14 on C5 equatorial; N11 on C10 axial; S2 on C5 equatorial; C6 on C5 axial; C9 on C10 equatorial, 3.33
- 3: C1-S2-C5-C6 -68°; S2 on C5 axial; C14 on C5 equatorial; N11 on C10 axial; S2 on C5 equatorial; C6 on C5 axial; C9 on C10 equatorial, 3.44
- 4: C1-S2-C5-C6 44°; S2 on C5 axial; C14 on C5 equatorial; N11 on C10 axial; S2 on C5 equatorial; C6 on C5 axial; C9 on C10 equatorial, 12.03
- 5: C1-S2-C5-C6 -50°, 16.72

CS(=O)(=O)[C@]12CCCC[C@@H]1NCCC2

- 1: C1-S2-C5-C6 159°; S2 on C5 axial; C14 on C5 equatorial; N11 on C10 equatorial; S2 on C5 axial; C6 on C5 equatorial; C9 on C10 equatorial, 0.00
- 2: C1-S2-C5-C6 165°, 16.25
- 3: C1-S2-C5-C6 -175°, 18.56
- 4: C1-S2-C5-C6 40°; S2 on C5 axial; C14 on C5 equatorial; N11 on C10 equatorial; S2 on C5 axial; C6 on C5 equatorial; C9 on C10 equatorial, 25.88

COC(=O)CC(=O)N(C)CN(C)C

- 1: C1-O2-C3-O4 -1°; O2-C3-C5-C6 -176°; C3-C5-C6-O7 105°; C5-C6-N8-C9 11°; C6-N8-C10-N11 -108°, 0.00
- 2: C1-O2-C3-O4 -1°; O2-C3-C5-C6 151°; C3-C5-C6-O7 -91°; C5-C6-N8-C9 -177°; C6-N8-C10-N11 79°, 0.25
- 3: C1-O2-C3-O4 -3°; O2-C3-C5-C6 -164°; C3-C5-C6-O7 -99°; C5-C6-N8-C9 -177°; C6-N8-C10-N11 -69°, 1.57
- 4: C1-O2-C3-O4 0°; O2-C3-C5-C6 149°; C3-C5-C6-O7 -96°; C5-C6-N8-C9 -178°; C6-N8-C10-N11 124°, 2.05
- 5: C1-O2-C3-O4 0°; O2-C3-C5-C6 -158°; C3-C5-C6-O7 97°; C5-C6-N8-C9 -2°; C6-N8-C10-N11 -93°, 3.35

F[C@H]1CO[C@H]2[C@H]3CCN[C@@H]3[C@H]2C1

- 1: F1 on C2 axial; C6 on C5 equatorial; C10 on C11 axial, 0.00
- 2: differs in other angles, 15.03
- 3: differs in other angles, 20.22

F[C@H]1CO[C@H]2[C@@H](C1)[C@@H]1NCC[C@H]12

- 1: differs in other angles, 0.00
- 2: differs in other angles, 3.89
- 3: differs in other angles, 7.67

N#C[C@H]1C=CCC[C@H]1[N+](=O)[O-]

- 1: C7-C8-N9-O10 178°, 0.00
- 2: C7-C8-N9-O10 -71°, 5.91

19
N#C[C@H]1C=CCC[C@H]1[N+](=O)[O-] conformer 1, 0.00 kJ/mol
N 1.575 2.661 0.643
C 1.164 1.598 0.839
C 0.620 0.252 1.066
C -0.818 0.340 1.526
C -1.848 0.053 0.730
C -1.709 -0.363 -0.704
C -0.301 -0.125 -1.245
C 0.694 -0.593 -0.209
N 2.114 -0.590 -0.718
O 2.968 -0.931 0.086
O 2.316 -0.268 -1.874
H 1.232 -0.218 1.836
H -0.978 0.659 2.546
H -2.850 0.116 1.135
H -2.432 0.181 -1.312
H -1.973 -1.420 -0.796
H -0.149 -0.656 -2.181
H -0.139 0.935 -1.441
H 0.515 -1.631 0.070

19
N#C[C@H]1C=CCC[C@H]1[N+](=O)[O-] conformer 2, 5.91 kJ/mol
N 0.676 3.100 1.791
C 0.712 2.173 1.102
C 0.809 1.034 0.183
C 1.369 -0.198 0.858
C 0.947 -1.428 0.574
C -0.142 -1.721 -0.414
C -0.405 -0.538 -1.340
C -0.498 0.767 -0.559
N -1.681 0.655 0.372
O -2.776 0.684 -0.169
O -1.481 0.510 1.564
H 1.515 1.352 -0.592
H 2.151 -0.033 1.586
H 1.388 -2.265 1.098
H 0.122 -2.594 -1.011
H -1.055 -1.989 0.127
H 0.420 -0.430 -2.045
H -1.319 -0.678 -1.912
H -0.753 1.598 -1.211